# Conformers (computed, gas phase, atoms numbered as in the SMILES, hydrogens last, machine-learned potential, ±0.1 kcal/mol)

## FC(F)(F)c1ccc(C[C@@]23CCCC[C@@H]2OC3)cn1

conformer: shape | energy above the lowest (kcal/mol)
1: F1-C2-C5-C6 -122°; C7-C8-C9-C10 -81°; C8-C9-C10-C11 -59° | 0.00
2: F1-C2-C5-C6 0°; C7-C8-C9-C10 -98°; C8-C9-C10-C11 63° | 0.62
3: F1-C2-C5-C6 120°; C7-C8-C9-C10 90°; C8-C9-C10-C11 -177° | 1.24
4: F1-C2-C5-C6 -118°; C7-C8-C9-C10 -83°; C8-C9-C10-C11 -60° | 1.25

## FC(F)(F)c1ccc(C[C@@]23CCCC[C@H]2OC3)cn1

1: F1-C2-C5-C6 116°; C7-C8-C9-C10 94°; C8-C9-C10-C11 72°; C9 on C10 axial; C17 on C10 equatorial; O16 on C15 equatorial | 0.00
2: F1-C2-C5-C6 2°; C7-C8-C9-C10 82°; C8-C9-C10-C11 169°; C9 on C10 axial; C17 on C10 equatorial; O16 on C15 equatorial | 2.98
3: F1-C2-C5-C6 116°; C7-C8-C9-C10 87°; C8-C9-C10-C11 69° | 4.00